**Bond dissociation enthalpies (computed, gas phase, 298.15 K, some bonds left out, machine-learned potential, ±2 kJ/mol)**

OC1NCCCS1

| bond | radicals formed | bond dissociation enthalpy (kJ/mol) |
| --- | --- | --- |
| C-O | [OH] (hydroxyl radical) + [CH]1NCCCS1 | 373.1 |
| C-H | O[C]1NCCCS1 + [H] (hydrogen atom) | 381.1 |
| N-H | OC1[N]CCCS1 + [H] (hydrogen atom) | 391.8 |
| C-H | OC1N[CH]CCS1 + [H] (hydrogen atom) | 392.1 |
| C-H | OC1NC[CH]CS1 + [H] (hydrogen atom) | 415.1 |

OC1NCCO1

| bond | radicals formed | bond dissociation enthalpy (kJ/mol) |
| --- | --- | --- |
| C-H | OC1N[CH]CO1 + [H] (hydrogen atom) | 391.5 |
| C-H | O[C]1NCCO1 + [H] (hydrogen atom) | 400.4 |
| C-H | OC1NC[CH]O1 + [H] (hydrogen atom) | 402.3 |
| N-H | OC1[N]CCO1 + [H] (hydrogen atom) | 406.4 |
| C-O | [OH] (hydroxyl radical) + [CH]1NCCO1 | 417.0 |
| O-H | [O]C1NCCO1 + [H] (hydrogen atom) | 440.5 |

OCC(F)c1ncsn1

| bond | radicals formed | bond dissociation enthalpy (kJ/mol) |
| --- | --- | --- |
| C-C | [CH2]O + F[CH]c1ncsn1 | 332.5 |
| C-H | OC[C](F)c1ncsn1 + [H] (hydrogen atom) | 376.8 |
| C-H | O[CH]C(F)c1ncsn1 + [H] (hydrogen atom) | 385.5 |
| C-O | [OH] (hydroxyl radical) + [CH2]C(F)c1ncsn1 | 401.4 |
| C-F | OC[CH]c1ncsn1 + [F] (fluorine atom) | 422.6 |
| C-C | OC[CH]F + [c]1ncsn1 | 442.7 |
| O-H | [O]CC(F)c1ncsn1 + [H] (hydrogen atom) | 447.8 |
| C-H | OCC(F)c1n[c]sn1 + [H] (hydrogen atom) | 472.4 |

OCC1CC(B(O)O)C1

| bond | radicals formed | bond dissociation enthalpy (kJ/mol) |
| --- | --- | --- |
| C-C | [CH2]O + OB(O)C1C[CH]C1 | 369.3 |
| C-H | OCC1C[C](B(O)O)C1 + [H] (hydrogen atom) | 389.4 |
| C-O | [OH] (hydroxyl radical) + [CH2]C1CC(B(O)O)C1 | 396.7 |
| C-H | O[CH]C1CC(B(O)O)C1 + [H] (hydrogen atom) | 400.7 |
| C-H | OC[C]1CC(B(O)O)C1 + [H] (hydrogen atom) | 412.6 |
| C-H | OCC1[CH]C(B(O)O)C1 + [H] (hydrogen atom) | 413.9 |
| C-B | OCC1C[CH]C1 + O[B]O | 430.3 |
| O-H | [O]CC1CC(B(O)O)C1 + [H] (hydrogen atom) | 443.7 |
| O-H | [O]B(O)C1CC(CO)C1 + [H] (hydrogen atom) | 464.8 |
| B-O | O[B]C1CC(CO)C1 + [OH] (hydroxyl radical) | 619.1 |

OCC1CC(F)CCN1

| bond | radicals formed | bond dissociation enthalpy (kJ/mol) |
| --- | --- | --- |
| C-C | [CH2]O + FC1C[CH]NCC1 | 340.0 |
| C-H | OC[C]1CC(F)CCN1 + [H] (hydrogen atom) | 382.7 |
| C-H | OCC1CC(F)C[CH]N1 + [H] (hydrogen atom) | 385.0 |
| C-H | O[CH]C1CC(F)CCN1 + [H] (hydrogen atom) | 392.7 |
| N-H | OCC1CC(F)CC[N]1 + [H] (hydrogen atom) | 394.4 |
| C-O | [OH] (hydroxyl radical) + [CH2]C1CC(F)CCN1 | 400.0 |
| C-H | OCC1C[C](F)CCN1 + [H] (hydrogen atom) | 410.5 |
| C-H | OCC1CC(F)[CH]CN1 + [H] (hydrogen atom) | 421.3 |
| C-H | OCC1[CH]C(F)CCN1 + [H] (hydrogen atom) | 423.9 |
| O-H | [O]CC1CC(F)CCN1 + [H] (hydrogen atom) | 440.7 |
| C-F | OCC1C[CH]CCN1 + [F] (fluorine atom) | 479.5 |

OCC1CC2CC2C1

| bond | radicals formed | bond dissociation enthalpy (kJ/mol) |
| --- | --- | --- |
| C-C | [CH2]O + [CH]1CC2CC2C1 | 351.7 |
| C-O | [OH] (hydroxyl radical) + [CH2]C1CC2CC2C1 | 394.1 |
| C-H | O[CH]C1CC2CC2C1 + [H] (hydrogen atom) | 397.8 |
| C-H | OC[C]1CC2CC2C1 + [H] (hydrogen atom) | 403.6 |
| C-H | OCC1[CH]C2CC2C1 + [H] (hydrogen atom) | 405.5 |
| O-H | [O]CC1CC2CC2C1 + [H] (hydrogen atom) | 436.9 |
| C-H | OCC1CC2[CH]C2C1 + [H] (hydrogen atom) | 449.6 |
| C-H | OCC1C[C]2CC2C1 + [H] (hydrogen atom) | 456.7 |

OCC1CC2CCCC12

| bond | radicals formed | bond dissociation enthalpy (kJ/mol) |
| --- | --- | --- |
| C-C | [CH2]O + [CH]1CC2CCCC12 | 362.7 |
| C-O | [OH] (hydroxyl radical) + [CH2]C1CC2CCCC12 | 393.0 |
| C-H | O[CH]C1CC2CCCC12 + [H] (hydrogen atom) | 395.2 |
| C-H | OCC1CC2[CH]CCC21 + [H] (hydrogen atom) | 409.8 |
| C-H | OCC1CC2CC[CH]C12 + [H] (hydrogen atom) | 410.2 |
| C-H | OC[C]1CC2CCCC12 + [H] (hydrogen atom) | 411.3 |
| C-H | OCC1CC2C[CH]CC12 + [H] (hydrogen atom) | 416.7 |
| C-H | OCC1[CH]C2CCCC12 + [H] (hydrogen atom) | 416.8 |
| C-H | OCC1C[C]2CCCC21 + [H] (hydrogen atom) | 427.8 |
| C-H | OCC1CC2CCC[C]12 + [H] (hydrogen atom) | 429.8 |
| O-H | [O]CC1CC2CCCC12 + [H] (hydrogen atom) | 442.0 |